A distorted molecule: calculated positions (Å) and forces (eV/Å, ±0.009); atoms in the order of the SMILES, hydrogens last

CC(=O)CCNC(=O)CC(C)=O

Energy above the relaxed shape: 1.76 eV

atom x y z Fx Fy Fz
C1 -0.36 2.53 -2.15 1.80 0.86 3.91
C2 -1.21 1.53 -1.44 -1.51 2.14 1.77
O3 -2.00 1.88 -0.55 1.16 -0.45 -1.23
C4 -1.10 0.11 -1.83 -2.10 0.63 1.29
C5 -1.83 -0.71 -0.82 -1.94 -4.65 -1.21
N6 -1.40 -0.71 0.54 1.20 0.78 0.40
C7 -0.25 -1.42 0.91 -3.24 2.29 -0.01
O8 0.15 -2.32 0.25 1.50 -1.92 -1.24
C9 0.28 -0.93 2.18 3.78 -2.86 1.82
C10 1.63 -0.11 1.86 -3.36 -1.30 1.07
C11 2.84 -0.98 1.75 -0.90 0.96 -5.38
O12 1.45 1.07 1.75 1.44 0.35 -0.38
H13 -0.37 2.33 -3.12 -0.02 -0.75 -4.36
H14 0.73 2.41 -1.84 -1.28 -0.02 -0.20
H15 -0.63 3.57 -1.98 -0.27 -0.22 0.19
H16 -1.46 -0.02 -2.81 -0.51 -0.21 -0.98
H17 -0.12 -0.13 -1.83 3.39 -0.94 -0.16
H18 -1.80 -1.89 -1.19 0.05 2.91 0.90
H19 -2.91 -0.49 -0.79 0.43 0.19 -0.27
H20 -1.56 0.19 1.00 0.20 -0.58 -0.14
H21 0.60 -1.89 2.79 -0.56 1.75 -1.12
H22 -0.39 -0.39 2.78 -0.74 1.01 0.38
H23 3.17 -1.34 2.62 0.78 -1.70 3.46
H24 2.66 -1.82 0.94 0.08 1.39 1.81
H25 3.62 -0.36 1.36 0.64 0.33 -0.31